Proton affinities of COC(=O)C=NCCC#N, computed (isolated molecules, 298.15 K, ±0.5 kcal/mol)

ion formed	atom	proton affinity (kcal/mol)
COC(=O)C=[NH+]CCC#N	N	213.4
COC(=[OH+])C=NCCC#N	O	202.8
COC(=O)C=NCCC#[NH+]	N	192.0
C[OH+]C(=O)C=NCCC#N	O	186.9